# Computed geometry and vibrations of COC(=O)[C@H]1C[C@@H](S)C(=O)O1, C6H8O4S (gas phase, Å, at the energy minimum)

19
COC(=O)[C@H]1C[C@@H](S)C(=O)O1
C 2.002 0.381 2.189
O 1.366 0.671 0.936
C 1.242 -0.377 0.134
O 1.657 -1.484 0.365
C 0.536 -0.058 -1.176
C -0.650 -0.995 -1.422
C -1.808 -0.201 -0.837
S -2.010 -0.595 0.929
C -1.337 1.239 -0.964
O -1.996 2.230 -0.873
O -0.002 1.262 -1.205
H 1.993 1.314 2.739
H 3.019 0.038 2.022
H 1.443 -0.387 2.716
H 1.284 -0.127 -1.963
H -0.799 -1.123 -2.493
H -0.492 -1.970 -0.969
H -2.750 -0.334 -1.358
H -2.696 0.515 1.231

Harmonic vibrations (cm^-1): 46, 62, 75, 141, 162, 186, 217, 265, 272, 338, 343, 442, 505, 596, 641, 677, 720, 779, 818, 864, 893, 908, 972, 1017, 1050, 1077, 1113, 1171, 1185, 1208, 1222, 1247, 1257, 1319, 1332, 1365, 1385, 1481, 1498, 1500, 1505, 1792, 1851, 2698, 3069, 3081, 3108, 3131, 3146, 3154, 3190
Zero-point energy: 88.7 kcal/mol
Entropy at 298.15 K (vibrations below 60 cm^-1 counted as 60): 437.0 J/(mol K)
Rotational constants (GHz): 1.379, 0.782, 0.733